# Bond strengths, calculated (gas phase, 298.15 K, some bonds left out, ±0.5 kcal/mol)

## C=CCCCCC(=O)OO

bond: radicals formed, bond dissociation enthalpy (kcal/mol)
O-O: C=CCCCCC([O])=O + [OH], 46.2
C-C: [CH2]C=C + [CH2]CCC(=O)OO, 75.3
C-O: C=CCCCC[C]=O + [O]O, 82.9
C-H: C=C[CH]CCCC(=O)OO + [H], 84.6
C-C: [CH2]CCC=C + [CH2]C(=O)OO, 86.6
C-C: [CH2]CC=C + [CH2]CC(=O)OO, 90.3
C-H: C=CCCC[CH]C(=O)OO + [H], 94.3
O-H: C=CCCCCC(=O)O[O] + [H], 97.5
C-H: C=CC[CH]CCC(=O)OO + [H], 99.3
C-H: C=CCC[CH]CC(=O)OO + [H], 99.6
C-C: [CH]=C + [CH2]CCCC(=O)OO, 100.3
C-H: C=[C]CCCCC(=O)OO + [H], 108.1
C-H: [CH]=CCCCCC(=O)OO + [H], 111.2

## C=CCCCCCN

C-C: [CH2]C=C + [CH2]CCCN, 74.5
C-C: [CH2]CCCC=C + [CH2]N, 81.7
C-H: C=C[CH]CCCCN + [H], 85.1
C-N: [CH2]CCCCC=C + [NH2], 85.2
C-C: [CH2]CC=C + [CH2]CCN, 88.9
C-C: [CH2]CCC=C + [CH2]CN, 89.0
C-H: C=CCCCC[CH]N + [H], 92.2
C-H: C=CCC[CH]CCN + [H], 97.9
C-H: C=CCCC[CH]CN + [H], 99.1
C-H: C=CC[CH]CCCN + [H], 99.2
C-C: [CH]=C + [CH2]CCCCN, 100.2
N-H: C=CCCCCC[NH] + [H], 100.2
C-H: C=[C]CCCCCN + [H], 107.6
C-H: [CH]=CCCCCCN + [H], 111.1

## C=CCCCCP(=O)(O)O

C-C: [CH2]C=C + [CH2]CCP(=O)(O)O, 75.1
C-H: C=C[CH]CCCP(=O)(O)O + [H], 85.0
C-C: [CH2]CC=C + [CH2]CP(=O)(O)O, 89.1
C-C: [CH2]CCC=C + [CH2]P(=O)(O)O, 90.1
C-P: [CH2]CCCC=C + O=[P](O)O, 92.5
C-H: C=CCC[CH]CP(=O)(O)O + [H], 95.9
C-H: C=CCCC[CH]P(=O)(O)O + [H], 99.2
C-H: C=CC[CH]CCP(=O)(O)O + [H], 99.5
C-C: [CH]=C + [CH2]CCCP(=O)(O)O, 100.3
C-H: C=[C]CCCCP(=O)(O)O + [H], 107.8
C-H: [CH]=CCCCCP(=O)(O)O + [H], 111.2
O-H: C=CCCCCP([O])(=O)O + [H], 114.5
O-P: C=CCCCC[P](=O)O + [OH], 121.3

## CC(=O)CCCCC(N)=O

C-C: C[C]=O + [CH2]CCCC(N)=O, 86.1
C-C: [CH3] + NC(=O)CCCC[C]=O, 86.4
C-C: [CH2]C(C)=O + [CH2]CCC(N)=O, 86.5
C-C: [CH2]CCC(C)=O + [CH2]C(N)=O, 88.7
C-C: [CH2]CCCC(C)=O + N[C]=O, 89.6
C-H: CC(=O)[CH]CCCC(N)=O + [H], 91.3
C-C: [CH2]CC(C)=O + [CH2]CC(N)=O, 91.7
C-H: CC(=O)CCC[CH]C(N)=O + [H], 94.4
C-H: [CH2]C(=O)CCCCC(N)=O + [H], 96.6
C-H: CC(=O)CC[CH]CC(N)=O + [H], 97.5
C-H: CC(=O)C[CH]CCC(N)=O + [H], 98.5
C-N: CC(=O)CCCC[C]=O + [NH2], 100.4
N-H: CC(=O)CCCCC([NH])=O + [H], 111.8

## CC(=O)CCCCC1CC1

C-C: C[C]=O + [CH2]CCCC1CC1, 83.7
C-C: [CH2]C(C)=O + [CH2]CCC1CC1, 83.8
C-C: [CH3] + O=[C]CCCCC1CC1, 84.3
C-C: [CH2]CCC(C)=O + [CH2]C1CC1, 86.3
C-C: [CH2]CC(C)=O + [CH2]CC1CC1, 89.0
C-H: CC(=O)[CH]CCCC1CC1 + [H], 91.7
C-H: CC(=O)CCC[CH]C1CC1 + [H], 96.2
C-H: [CH2]C(=O)CCCCC1CC1 + [H], 96.2
C-C: [CH2]CCCC(C)=O + [CH]1CC1, 98.0
C-H: CC(=O)CC[CH]CC1CC1 + [H], 99.1
C-H: CC(=O)C[CH]CCC1CC1 + [H], 99.2
C-H: CC(=O)CCCC[C]1CC1 + [H], 105.9
C-H: CC(=O)CCCCC1[CH]C1 + [H], 108.5

## CC(=O)CCCCCc1ccccc1

C-C: [CH2]CCCC(C)=O + [CH2]c1ccccc1, 77.2
C-C: C[C]=O + [CH2]CCCCc1ccccc1, 83.8
C-C: [CH2]C(C)=O + [CH2]CCCc1ccccc1, 83.8
C-C: [CH3] + O=[C]CCCCCc1ccccc1, 84.5
C-H: CC(=O)CCCC[CH]c1ccccc1 + [H], 88.0
C-C: [CH2]CC(C)=O + [CH2]CCc1ccccc1, 89.2
C-C: [CH2]CCC(C)=O + [CH2]Cc1ccccc1, 89.7
C-H: CC(=O)[CH]CCCCc1ccccc1 + [H], 92.0
C-H: [CH2]C(=O)CCCCCc1ccccc1 + [H], 96.5
C-H: CC(=O)CC[CH]CCc1ccccc1 + [H], 96.7
C-H: CC(=O)CCC[CH]Cc1ccccc1 + [H], 97.7
C-H: CC(=O)C[CH]CCCc1ccccc1 + [H], 98.6
C-C: [CH2]CCCCC(C)=O + [c]1ccccc1, 102.8
C-H: CC(=O)CCCCCc1[c]cccc1 + [H], 112.2
C-H: CC(=O)CCCCCc1c[c]ccc1 + [H], 112.2
C-H: CC(=O)CCCCCc1cc[c]cc1 + [H], 112.7

## CC(=O)CCCCN=[N+]=[N-]

C-N: [CH2]CCCC(C)=O + [N]=[N+]=[N-], 72.8
C-C: [CH2]CCC(C)=O + [CH2]N=[N+]=[N-], 81.9
C-C: C[C]=O + [CH2]CCCN=[N+]=[N-], 84.2
C-C: [CH2]C(C)=O + [CH2]CCN=[N+]=[N-], 84.7
C-C: [CH3] + [N-]=[N+]=NCCCC[C]=O, 84.8
C-H: CC(=O)CCC[CH]N=[N+]=[N-] + [H], 90.5
C-C: [CH2]CC(C)=O + [CH2]CN=[N+]=[N-], 90.7
C-H: CC(=O)[CH]CCCN=[N+]=[N-] + [H], 92.1
C-H: [CH2]C(=O)CCCCN=[N+]=[N-] + [H], 96.4
C-H: CC(=O)C[CH]CCN=[N+]=[N-] + [H], 99.8
C-H: CC(=O)CC[CH]CN=[N+]=[N-] + [H], 100.2

## CC(=O)CCCCOC(C)=O

C-C: C[C]=O + [CH2]CCCOC(C)=O, 84.2
C-C: [CH2]C(C)=O + [CH2]CCOC(C)=O, 84.7
C-C: [CH3] + CC(=O)OCCCC[C]=O, 85.0
C-O: [CH2]CCCC(C)=O + CC([O])=O, 89.6
C-C: [CH2]CCC(C)=O + [CH2]OC(C)=O, 90.0
C-C: [CH2]CC(C)=O + [CH2]COC(C)=O, 90.8
C-H: CC(=O)[CH]CCCOC(C)=O + [H], 92.2
C-C: CC(=O)CCCCO[C]=O + [CH3], 94.0
C-H: [CH2]C(=O)CCCCOC(C)=O + [H], 96.3
C-H: CC(=O)CCC[CH]OC(C)=O + [H], 98.5
C-H: CC(=O)CC[CH]COC(C)=O + [H], 98.7
C-H: [CH2]C(=O)OCCCCC(C)=O + [H], 98.7
C-H: CC(=O)C[CH]CCOC(C)=O + [H], 99.2
C-O: CC(=O)CCCC[O] + C[C]=O, 99.9